Calculated positions (Å), relaxed positions (Å), forces (kcal/mol/Å, ±0.2) and work on the way back, half of force times distance (kcal/mol), distorted molecules. Atoms in the order of the SMILES, hydrogens last

NC(=O)[C@H](Cl)CCS

atom x y z x0 y0 z0 Fx Fy Fz work
N1 1.697 2.085 0.613 1.699 2.161 0.667 52.5 88.6 81.7 5.6
C2 1.230 0.826 0.965 1.283 0.898 0.884 68.6 55.2 9.8 3.4
O3 1.471 0.261 2.034 1.443 0.303 1.933 -20.1 15.9 -32.0 2.2
C4 0.512 0.234 -0.162 0.552 0.175 -0.243 7.8 -27.5 -3.0 1.1
Cl5 0.527 1.077 -1.727 0.469 1.112 -1.773 -14.9 19.1 -5.8 0.9
C6 -0.799 -0.145 0.367 -0.845 -0.215 0.212 4.0 -88.9 -141.8 14.0
C7 -1.513 -1.247 -0.971 -1.587 -1.115 -0.763 -75.7 38.2 159.2 21.9
S8 -0.672 -2.728 -1.299 -0.735 -2.668 -1.147 2.5 -30.6 73.9 4.6
H9 1.670 2.555 -0.338 1.594 2.596 -0.229 -6.0 -30.4 46.5 2.1
H10 2.227 2.826 1.541 2.204 2.621 1.401 -51.1 -79.4 -90.1 15.0
H11 1.017 -0.599 -0.534 1.127 -0.717 -0.480 24.1 -42.8 8.5 4.1
H12 -0.776 -0.862 1.101 -0.727 -0.714 1.175 2.1 -17.9 51.3 0.6
H13 -1.313 0.711 0.364 -1.431 0.692 0.377 -68.6 62.4 19.7 3.6
H14 -2.624 -1.351 -0.327 -2.580 -1.338 -0.380 67.3 -9.8 -46.4 2.6
H15 -1.816 -0.629 -1.732 -1.709 -0.623 -1.726 0.6 24.0 -53.1 -0.1
H16 -0.770 -3.245 0.219 -0.757 -3.168 0.094 6.7 23.9 -78.2 5.9

Sum of the work: 87.7 kcal/mol. Energy above the relaxed shape: 106.7 kcal/mol

C=C(Br)CO/C=C\c1ccc(C)cc1

atom x y z x0 y0 z0 Fx Fy Fz work
C1 0.052 1.284 -3.264 0.033 1.274 -3.268 -11.3 -5.2 2.6 0.1
C2 0.881 2.303 -3.093 0.880 2.286 -3.133 7.2 5.1 -29.0 0.5
Br3 1.399 3.385 -4.615 1.382 3.359 -4.611 -3.5 -6.7 10.2 0.1
C4 1.585 2.735 -1.854 1.550 2.719 -1.863 -56.5 11.4 11.2 0.8
O5 1.130 1.926 -0.780 1.131 1.947 -0.757 -20.3 16.8 14.5 0.3
C6 -0.090 2.338 -0.252 -0.069 2.325 -0.232 12.5 -18.8 1.5 0.3
C7 -0.843 1.550 0.532 -0.822 1.542 0.549 30.9 -9.4 -10.9 0.3
C8 -0.607 0.175 0.959 -0.604 0.156 0.961 26.8 -5.6 -9.5 0.1
C9 0.587 -0.530 0.724 0.564 -0.572 0.691 -36.3 -34.9 13.2 0.9
C10 0.659 -1.893 1.123 0.685 -1.890 1.106 39.9 27.3 -18.6 0.7
C11 -0.319 -2.538 1.821 -0.341 -2.535 1.801 -59.9 15.8 9.0 0.6
C12 -0.178 -3.964 2.226 -0.191 -3.963 2.241 -3.3 16.2 33.0 0.3
C13 -1.541 -1.805 2.094 -1.498 -1.810 2.073 47.6 -17.9 -12.8 1.2
C14 -1.615 -0.496 1.630 -1.627 -0.490 1.662 -41.0 -1.4 29.0 0.7
H15 -0.257 0.691 -2.405 -0.227 0.684 -2.401 4.6 2.6 -3.0 0.1
H16 -0.401 1.040 -4.222 -0.403 1.027 -4.223 5.7 4.5 4.8 0.0
H17 1.322 3.812 -1.676 1.356 3.781 -1.686 14.9 -18.2 -1.0 0.5
H18 2.611 2.548 -1.931 2.627 2.585 -1.951 36.8 3.1 -3.8 0.4
H19 -0.430 3.340 -0.467 -0.380 3.336 -0.476 6.3 3.4 -5.4 0.2
H20 -1.707 2.004 0.904 -1.729 2.009 0.911 -28.8 14.2 10.2 0.4
H21 1.364 -0.098 0.166 1.376 -0.101 0.160 20.4 10.3 -9.6 0.1
H22 1.586 -2.437 0.880 1.597 -2.431 0.889 -11.0 5.9 3.4 0.0
H23 -0.043 -4.595 1.398 -0.029 -4.621 1.387 10.2 -19.1 -25.6 0.5
H24 -1.066 -4.319 2.744 -1.079 -4.304 2.768 -1.1 1.6 2.6 0.1
H25 0.665 -4.039 2.918 0.663 -4.079 2.908 -0.6 -7.2 -3.5 0.2
H26 -2.323 -2.325 2.656 -2.309 -2.284 2.611 2.7 12.2 -6.7 0.4
H27 -2.522 0.073 1.880 -2.537 0.053 1.886 7.1 -5.8 -5.8 0.0

Sum of the work: 9.7 kcal/mol. Energy above the relaxed shape: 9.7 kcal/mol

OB(O)C[SiH2]CF

atom x y z x0 y0 z0 Fx Fy Fz work
O1 -0.801 1.473 1.068 -0.801 1.473 1.068 -10.2 24.9 7.2 0.0
B2 -1.481 0.554 0.321 -1.481 0.554 0.321 -8.1 59.9 25.7 0.0
O3 -2.720 0.917 -0.134 -2.720 0.917 -0.134 6.0 -11.5 -1.8 0.0
C4 -0.593 -0.609 0.175 -0.787 -0.814 0.007 -89.5 -127.1 -98.0 29.9
Si5 0.826 -0.589 -0.908 0.826 -0.589 -0.908 35.6 13.3 -5.4 0.0
C6 2.144 0.023 0.293 2.144 0.023 0.293 11.6 1.4 -8.1 0.0
F7 2.295 -0.930 1.313 2.295 -0.930 1.313 -1.0 -0.9 0.0 0.0
H8 -1.317 2.271 1.200 -1.317 2.271 1.200 0.6 3.7 2.2 0.0
H9 -3.153 0.230 -0.640 -3.153 0.230 -0.640 -0.8 -0.4 -0.8 0.0
H10 -1.432 -1.494 -0.551 -1.432 -1.494 -0.551 49.3 50.4 34.1 0.0
H11 -0.518 -1.313 0.943 -0.518 -1.313 0.943 12.3 -11.9 40.7 0.0
H12 1.279 -1.863 -1.502 1.279 -1.863 -1.502 -5.0 -1.3 2.4 0.0
H13 0.695 0.415 -1.988 0.695 0.415 -1.988 -2.4 -1.2 -0.1 0.0
H14 3.117 0.155 -0.182 3.117 0.155 -0.182 2.6 0.9 2.6 0.0
H15 1.851 0.963 0.760 1.851 0.963 0.760 -1.0 -0.3 -0.7 0.0

Sum of the work: 29.9 kcal/mol. Energy above the relaxed shape: 38.6 kcal/mol

CP(C)[C@H]1CC[C@H]([N+](=O)[O-])C1=O

atom x y z x0 y0 z0 Fx Fy Fz work
C1 -0.532 -2.851 -0.981 -0.597 -2.837 -0.959 -64.3 20.7 81.7 3.1
P2 0.695 -1.617 -1.288 0.736 -1.603 -1.195 33.5 22.2 39.3 2.7
C3 -0.175 -0.366 -2.251 -0.141 -0.414 -2.291 30.7 -65.0 -80.1 3.7
C4 0.672 -0.655 0.446 0.656 -0.691 0.430 -10.1 -65.1 -16.7 1.4
C5 1.718 0.425 0.450 1.737 0.401 0.532 28.9 -67.0 157.0 7.5
C6 1.042 1.525 1.195 1.075 1.567 1.283 13.4 63.8 77.9 5.0
C7 -0.412 1.468 0.731 -0.342 1.533 0.743 51.8 31.1 -15.7 2.7
N8 -1.345 2.203 1.544 -1.361 2.221 1.575 -90.7 38.2 -13.2 0.9
O9 -1.323 2.066 2.765 -1.292 2.068 2.783 3.0 7.0 -27.1 -0.2
O10 -2.267 2.873 0.881 -2.216 2.862 0.986 70.0 -44.1 49.5 4.6
C11 -0.629 0.009 0.676 -0.651 0.027 0.675 -116.7 -35.9 4.9 1.0
O12 -1.814 -0.446 0.798 -1.743 -0.452 0.824 92.8 16.0 -7.7 3.1
H13 -0.296 -3.564 -0.145 -0.281 -3.571 -0.219 5.4 13.7 -23.0 0.8
H14 -1.525 -2.347 -0.597 -1.531 -2.382 -0.634 39.6 -18.2 -17.4 0.5
H15 -0.786 -3.359 -1.845 -0.751 -3.359 -1.903 -7.4 -28.8 -41.5 1.1
H16 0.476 0.456 -2.363 0.437 0.504 -2.397 11.3 27.8 -1.4 0.5
H17 -1.134 -0.153 -1.945 -1.148 -0.177 -1.943 -49.2 15.9 15.8 0.2
H18 -0.214 -0.857 -3.341 -0.216 -0.865 -3.280 -3.2 26.3 49.7 1.4
H19 0.806 -1.450 1.238 0.770 -1.451 1.207 -0.6 18.6 -20.1 0.3
H20 2.022 0.686 -0.436 2.038 0.728 -0.466 38.9 32.4 -115.1 2.7
H21 2.671 -0.016 1.078 2.632 0.045 1.034 -48.8 31.5 -39.7 2.8
H22 1.066 1.353 2.352 1.041 1.368 2.353 -3.3 -0.9 -46.7 0.0
H23 1.490 2.577 1.118 1.571 2.519 1.117 -12.5 -34.5 -7.2 0.5
H24 -0.402 1.936 -0.253 -0.425 1.963 -0.255 -12.6 -5.9 -3.3 0.1

Sum of the work: 46.4 kcal/mol. Energy above the relaxed shape: 48.0 kcal/mol

CC#CN(C(=O)O)c1ccc(C#N)cc1

atom x y z x0 y0 z0 Fx Fy Fz work
C1 3.476 -1.029 2.040 3.501 -1.058 2.070 26.3 -7.3 32.7 0.9
C2 2.559 -0.376 1.129 2.559 -0.408 1.165 151.4 -105.3 144.7 4.3
C3 1.808 0.081 0.429 1.800 0.138 0.408 -143.1 125.8 -158.8 5.8
N4 0.976 0.774 -0.407 0.910 0.728 -0.437 -88.4 -79.7 36.7 4.2
C5 1.235 1.851 -1.152 1.293 1.831 -1.185 165.6 -60.4 90.6 3.9
O6 0.551 2.450 -1.818 0.563 2.479 -1.888 -108.4 91.1 -100.1 4.2
O7 2.609 2.122 -0.986 2.601 2.085 -1.021 -51.2 -106.0 78.1 0.8
C8 -0.457 0.230 -0.381 -0.441 0.267 -0.428 78.4 33.0 -43.7 2.3
C9 -1.204 0.317 -1.527 -1.244 0.348 -1.565 -69.5 -17.4 -1.0 1.1
C10 -2.587 -0.135 -1.454 -2.543 -0.132 -1.518 73.2 43.6 -99.3 4.9
C11 -3.051 -0.683 -0.347 -3.045 -0.699 -0.347 -60.8 -28.1 51.1 0.0
C12 -4.445 -1.137 -0.312 -4.391 -1.191 -0.304 221.7 79.2 -2.6 3.8
N13 -5.455 -1.545 -0.257 -5.478 -1.588 -0.265 -202.5 -78.0 9.0 4.0
C14 -2.235 -0.784 0.769 -2.233 -0.789 0.783 19.8 -31.3 58.6 0.5
C15 -0.895 -0.414 0.734 -0.935 -0.308 0.741 -31.5 16.0 20.7 1.6
H16 4.430 -0.427 2.141 4.413 -0.467 2.143 -27.0 -12.0 -0.3 0.5
H17 3.821 -2.035 1.685 3.767 -2.052 1.713 -14.0 19.2 7.4 0.3
H18 3.006 -1.123 3.084 3.079 -1.152 3.068 18.0 0.8 -35.4 0.9
H19 2.759 2.792 -1.525 2.778 2.861 -1.566 29.4 112.0 -87.1 5.9
H20 -0.909 0.693 -2.485 -0.864 0.787 -2.471 11.7 6.4 2.6 0.6
H21 -3.141 -0.049 -2.421 -3.169 -0.074 -2.395 4.9 -4.2 29.3 0.4
H22 -2.530 -1.238 1.761 -2.620 -1.229 1.690 -6.3 13.0 -35.4 1.6
H23 -0.304 -0.364 1.632 -0.300 -0.377 1.611 1.9 -10.2 2.1 0.0

Sum of the work: 52.5 kcal/mol. Energy above the relaxed shape: 50.9 kcal/mol